**Computed geometry (isolated molecules, Å, at the energy minimum)**

37
C13H14F6N2OS
F 2.0781 -0.0595 -4.6487
C 2.3104 -1.4792 -1.7949
H 2.2936 2.3817 0.6741
H 2.2566 -0.1302 0.4571
H 1.5062 2.6175 -0.9001
C 0.5530 1.1432 0.3556
N -2.1068 0.2535 1.3318
F 0.4038 1.2354 -5.0585
C -1.0788 0.4665 2.2226
C 1.8040 -0.0513 -1.5991
F -5.1915 -1.0412 2.5531
H -3.3967 -0.5276 4.1247
H -0.9660 0.2129 4.4397
F -4.4094 -1.4049 0.5723
H -0.4496 -1.2873 -0.2811
H 0.6343 -1.8099 0.9934
H 3.2958 -1.5453 -1.3284
C 1.3371 -0.0776 -0.1368
C -3.1030 -0.1620 2.0639
S 0.3775 0.3321 -2.6782
C -4.4634 -0.5143 1.5539
C 1.2831 0.8798 -4.1236
H 1.7973 -3.1933 -0.5477
O 1.1196 1.0935 2.6816
C -1.4877 0.1704 3.5021
F 2.0668 1.9370 -3.8773
H -0.3986 1.1912 -0.1744
C 0.2675 0.9276 1.8286
C 1.3353 2.4365 0.1599
H 0.7854 3.2868 0.5612
H 2.4190 -1.7507 -2.8411
F -5.1182 0.5508 1.1002
C 0.6024 -1.4231 -0.0247
N -2.7844 -0.2296 3.3857
H 0.5702 -2.7802 -1.7282
H 2.5587 0.7106 -1.7808
C 1.2988 -2.3597 -1.0379
SMILES: C[C@H](C(=O)c1c[nH]c(C(F)(F)F)n1)[C@H]1CCC[C@H]1SC(F)(F)F

37
C13H14F6N2OS
C -1.9651 2.3295 0.6813
C 2.9971 2.8496 -0.0306
H -1.9866 -2.8442 -1.8609
C -1.4314 -0.9501 -2.7526
C 0.5340 -1.1421 1.5485
C -1.3264 -0.0450 -0.5708
O 0.1010 -1.5953 2.5907
C 2.2954 1.8544 0.8354
N 1.8170 0.7102 0.4298
F -2.5857 2.7978 -0.4055
C 1.2408 0.1527 1.5493
F 3.4113 3.8842 0.7190
C -1.0142 -1.5540 -0.3954
H -3.1711 -0.2951 -1.6486
F -2.4805 2.9538 1.7417
H -2.2014 1.0527 -2.2508
F 2.1997 3.3318 -0.9795
H -0.2607 -2.6836 -2.1246
H -1.7714 -1.9982 0.2584
C 0.3619 -1.8642 0.2233
C -1.1557 -2.1403 -1.8267
S -2.1545 0.5652 0.9243
H 1.5146 -3.5847 0.8579
H 1.1249 -1.4945 -0.4649
F 4.0625 2.3262 -0.6278
N 2.0660 2.0736 2.1575
H -0.4913 -0.5144 -3.0958
H -0.2116 -3.7101 1.1766
H 2.3340 2.8933 2.6733
F -0.6832 2.7104 0.5728
H 1.0636 0.8955 3.6479
H 0.4041 -3.9181 -0.4705
H -2.0084 -1.2270 -3.6330
H -0.3928 0.5086 -0.6850
C 0.5268 -3.3621 0.4567
C 1.3895 0.9907 2.6292
C -2.1523 0.0427 -1.8506
SMILES: C[C@H](C(=O)c1c[nH]c(C(F)(F)F)n1)[C@@H]1CCC[C@H]1SC(F)(F)F

33
C10H19NO3
H -2.5072 -0.5792 0.8442
C -0.5240 2.0362 2.5618
H -2.2915 1.7711 0.8634
N -0.1734 0.3057 -2.2072
H 0.0520 -0.9566 0.4379
H 0.4309 2.4351 4.4419
H 0.9530 2.0147 -1.8923
O -0.5731 0.9629 1.6447
C -0.6971 2.0330 -0.5369
H -0.2749 2.9180 -0.0553
H -0.9437 -1.6027 -2.3470
H 1.1205 0.8556 -0.5917
H 2.9988 -3.3159 -0.8840
C -1.4161 1.2048 0.5207
H -2.5408 -0.0304 -0.8302
H -1.0923 -2.1576 -0.0955
C 1.0870 -1.7777 -1.8236
C -1.8982 -0.1601 0.0425
C -0.7617 -1.1350 -0.2653
O 1.0017 -3.0413 -1.3798
H -0.1499 2.9446 2.0780
C -0.2474 -1.0517 -1.7069
C 0.3840 1.6387 3.7005
H -1.4296 2.3806 -1.2683
C 0.4004 1.2942 -1.2903
H 0.3746 0.2940 -3.0557
H -1.5350 2.2506 2.9282
C 2.2191 -3.7891 -1.4752
O 2.0973 -1.3003 -2.2759
H 1.3902 1.4462 3.3333
H 2.5454 -3.8496 -2.5104
H 0.0134 0.7354 4.1811
H 1.9875 -4.7739 -1.0868
SMILES: CCO[C@H]1CCN[C@@H](C(=O)OC)CC1